# Electron affinities of radicals (calculated, isolated molecules, 298.15 K, ±2 kJ/mol)

radical,anion,electron affinity (kJ/mol)
[CH2]C(=O)CNC(=O)C(N)C1CC1,[CH2-]C(=O)CNC(=O)C(N)C1CC1,228.4
CC(=O)C[N]C(=O)C(N)C1CC1,CC(=O)C[N-]C(=O)C(N)C1CC1,319.5
CC(=O)CNC(=O)[C](N)C1CC1,CC(=O)CNC(=O)[C-](N)C1CC1,104.9
CC(=O)CNC(=O)C([NH])C1CC1,CC(=O)CNC(=O)C([NH-])C1CC1,191.7